## Bonds broken and formed (computed, isolated molecules, 298.15 K, bond dissociation enthalpies in kJ/mol, ±2 kJ/mol)

N#Cc1ccc([N+](=O)[O-])nc1 + C → Cc1ccc([N+](=O)[O-])nc1 + C#N
Broken: C-C in N#Cc1ccc([N+](=O)[O-])nc1 549.8, C-H in C 438.0
Formed: C-C in Cc1ccc([N+](=O)[O-])nc1 442.0, C-H in C#N 528.3
ΔH = 987.8 - 970.3 = 17.5 kJ/mol